Conformers, computed (gas phase, atoms numbered as in the SMILES, hydrogens last, machine-learned potential, ±0.1 kcal/mol):

CSc1nccnc1C(=O)O

| conformer | shape | relative energy (kcal/mol) |
| --- | --- | --- |
| 1 | C1-S2-C3-N4 0°; N7-C8-C9-O10 180°; C8-C9-O11-H17 0°; hydrogen bond O11-H···N7 1.98 Å | 0.00 |
| 2 | C1-S2-C3-N4 0°; N7-C8-C9-O10 -180°; C8-C9-O11-H17 180° | 3.18 |

CC(=O)Oc1cscc1C#N

| conformer | shape | relative energy (kcal/mol) |
| --- | --- | --- |
| 1 | C1-C2-O4-C5 -178°; C2-O4-C5-C6 3° | 0.00 |
| 2 | C1-C2-O4-C5 -173°; C2-O4-C5-C6 -112° | 0.68 |
| 3 | C1-C2-O4-C5 0°; C2-O4-C5-C6 -105° | 5.56 |

CC(=O)NCC(=O)Nc1ccccc1

| conformer | shape | relative energy (kcal/mol) |
| --- | --- | --- |
| 1 | C1-C2-N4-C5 -178°; C2-N4-C5-C6 -83°; N4-C5-C6-O7 -114°; C5-C6-N8-C9 -176°; C6-N8-C9-C10 -6°; hydrogen bond N8-H···O3 1.95 Å | 0.00 |
| 2 | C1-C2-N4-C5 -179°; C2-N4-C5-C6 -83°; N4-C5-C6-O7 -113°; C5-C6-N8-C9 -177°; C6-N8-C9-C10 175°; hydrogen bond N8-H···O3 1.95 Å | 0.01 |
| 3 | C1-C2-N4-C5 -176°; C2-N4-C5-C6 -84°; N4-C5-C6-O7 -113°; C5-C6-N8-C9 -176°; C6-N8-C9-C10 -4°; hydrogen bond N8-H···O3 1.96 Å | 0.03 |
| 4 | C1-C2-N4-C5 -180°; C2-N4-C5-C6 180°; N4-C5-C6-O7 1°; C5-C6-N8-C9 -179°; C6-N8-C9-C10 -1° | 2.14 |

O=S(=O)(c1ccc2c(c1)CCC2)[C@H]1CCCCS1

| conformer | shape | relative energy (kcal/mol) |
| --- | --- | --- |
| 1 | O1-S2-C4-C5 161°; O1-S2-C13-C14 -76°; S2 on C13 axial | 0.00 |
| 2 | O1-S2-C4-C5 -151°; O1-S2-C13-C14 55°; S2 on C13 axial | 0.11 |
| 3 | O1-S2-C4-C5 -21°; O1-S2-C13-C14 -78°; S2 on C13 axial | 0.14 |
| 4 | O1-S2-C4-C5 149°; O1-S2-C13-C14 166°; S2 on C13 axial | 1.79 |
| 5 | O1-S2-C4-C5 -32°; O1-S2-C13-C14 166°; S2 on C13 axial | 1.84 |